Relaxed molecules, calculated positions (Å). Atoms in the order of the SMILES, hydrogens last

C/C(C=O)=C\F:

Bonds of each atom but hydrogen, with their lengths:
C1: C2 1.492, H7 1.086, H8 1.089, H9 1.088
C2: C1 1.492, C3 1.469, C5 1.333
C3: C2 1.469, O4 1.212, H10 1.105
O4: C3 1.212
C5: C2 1.333, F6 1.333, H11 1.081
F6: C5 1.333

Angles: C1–C2–C3 119°, C1–C2–C5 125°, C3–C2–C5 115°, C2–C3–O4 123°, C2–C5–F6 123°

C2=C5 E: C3 and F6 on opposite sides

atom  x (Å)   y (Å)   z (Å)
C1    -0.845  -0.967  0.435
C2    0.109   0.067   -0.062
C3    -0.167  1.485   0.205
O4    -1.136  1.870   0.822
C5    1.227   -0.178  -0.745
F6    1.617   -1.412  -1.064
H7    -0.514  -1.966  0.169
H8    -0.942  -0.894  1.517
H9    -1.834  -0.791  0.016
H10   0.571   2.203   -0.195
H11   1.911   0.581   -1.099

NCC(=O)OCS:

Bonds of each atom but hydrogen, with their lengths:
N1: C2 1.444, H8 1.010, H9 1.011
C2: N1 1.444, C3 1.514, H10 1.089, H11 1.090
C3: C2 1.514, O4 1.203, O5 1.346
O4: C3 1.203
O5: C3 1.346, C6 1.430
C6: O5 1.430, S7 1.797, H12 1.084, H13 1.085
S7: C6 1.797, H14 1.337

Angles: N1–C2–C3 115°, C2–C3–O4 125°, C2–C3–O5 111°, O4–C3–O5 124°, C3–O5–C6 115°, O5–C6–S7 114°

atom  x (Å)   y (Å)   z (Å)
N1    -2.382  -0.257  -1.189
C2    -1.648  0.028   0.021
C3    -0.145  0.114   -0.143
O4    0.459   -0.112  -1.159
O5    0.444   0.471   1.014
C6    1.872   0.523   0.972
S7    2.663   -1.089  1.037
H8    -2.222  0.473   -1.869
H9    -2.030  -1.106  -1.610
H10   -1.992  0.964   0.459
H11   -1.843  -0.743  0.766
H12   2.166   1.057   1.868
H13   2.192   1.056   0.083
H14   2.467   -1.381  -0.253

CP(C)/C(CB(O)O)=N/O:

Bonds of each atom but hydrogen, with their lengths:
C1: P2 1.840, H11 1.091, H12 1.090, H13 1.089
P2: C1 1.840, C3 1.829, C4 1.828
C3: P2 1.829, H14 1.090, H15 1.090, H16 1.088
C4: P2 1.828, C5 1.501, N9 1.279
C5: C4 1.501, B6 1.587, H17 1.094, H18 1.090
B6: C5 1.587, O7 1.362, O8 1.356
O7: B6 1.362, H19 0.960
O8: B6 1.356, H20 0.966
N9: C4 1.279, O10 1.434
O10: N9 1.434, H21 0.961

Angles: C1–P2–C3 100°, C1–P2–C4 98°, C3–P2–C4 101°, P2–C4–C5 118°, P2–C4–N9 117°, C5–C4–N9 125°, C4–C5–B6 113°, C5–B6–O7 118°, C5–B6–O8 122°, O7–B6–O8 119°, C4–N9–O10 111°

C4=N9 E: P2 and O10 on opposite sides

atom  x (Å)   y (Å)   z (Å)
C1    1.582   0.440   -1.368
P2    0.081   1.480   -1.139
C3    -0.941  0.881   -2.532
C4    -0.650  0.558   0.260
C5    0.116   0.530   1.551
B6    0.780   -0.883  1.838
O7    2.123   -0.933  2.057
O8    0.057   -2.030  1.872
N9    -1.799  0.029   0.070
O10   -2.278  -0.607  1.263
H11   1.330   -0.609  -1.529
H12   2.128   0.814   -2.234
H13   2.234   0.521   -0.499
H14   -0.483  1.226   -3.459
H15   -1.016  -0.206  -2.541
H16   -1.941  1.303   -2.461
H17   -0.579  0.747   2.367
H18   0.878   1.309   1.539
H19   2.414   -1.829  2.240
H20   -0.879  -1.851  1.714
H21   -3.155  -0.889  0.991

Fc1ccc(COCOCc2ccncc2)cc1:

Bonds of each atom but hydrogen, with their lengths:
F1: C2 1.344
C2: F1 1.344, C3 1.381, C18 1.385
C3: C2 1.381, C4 1.393, H19 1.080
C4: C3 1.393, C5 1.391, H20 1.083
C5: C4 1.391, C6 1.496, C17 1.396
C6: C5 1.496, O7 1.427, H21 1.092, H22 1.095
O7: C6 1.427, C8 1.393
C8: O7 1.393, O9 1.403, H23 1.092, H24 1.092
O9: C8 1.403, C10 1.418
C10: O9 1.418, C11 1.506, H25 1.091, H26 1.094
C11: C10 1.506, C12 1.392, C16 1.388
C12: C11 1.392, C13 1.388, H27 1.080
C13: C12 1.388, N14 1.338, H28 1.082
N14: C13 1.338, C15 1.334
C15: N14 1.334, C16 1.390, H29 1.083
C16: C11 1.388, C15 1.390, H30 1.083
C17: C5 1.396, C18 1.387, H31 1.080
C18: C2 1.385, C17 1.387, H32 1.080

Angles: F1–C2–C3 119°, F1–C2–C18 119°, C3–C2–C18 122°, C2–C3–C4 118°, C3–C4–C5 121°, C4–C5–C6 121°, C4–C5–C17 119°, C6–C5–C17 120°, C5–C6–O7 109°, C6–O7–C8 113°, O7–C8–O9 114°, C8–O9–C10 113°, O9–C10–C11 114°, C10–C11–C12 121°, C10–C11–C16 122°, C12–C11–C16 118°, C11–C12–C13 119°, C12–C13–N14 124°, C13–N14–C15 117°, N14–C15–C16 124°, C11–C16–C15 119°, C5–C17–C18 121°, C2–C18–C17 118°

atom  x (Å)   y (Å)   z (Å)
F1    4.212   -1.833  -2.529
C2    3.313   -1.598  -1.558
C3    3.461   -2.241  -0.345
C4    2.526   -1.986  0.655
C5    1.474   -1.101  0.443
C6    0.478   -0.810  1.521
O7    -0.803  -1.289  1.113
C8    -1.795  -1.035  2.057
O9    -2.181  0.312   2.133
C10   -2.863  0.768   0.977
C11   -1.953  1.376   -0.058
C12   -0.968  2.290   0.306
C13   -0.180  2.860   -0.684
N14   -0.312  2.593   -1.988
C15   -1.263  1.721   -2.327
C16   -2.095  1.090   -1.409
C17   1.357   -0.473  -0.798
C18   2.275   -0.716  -1.809
H19   4.285   -2.922  -0.194
H20   2.622   -2.484  1.612
H21   0.419   0.264   1.707
H22   0.769   -1.305  2.453
H23   -2.646  -1.653  1.764
H24   -1.457  -1.291  3.063
H25   -3.565  1.528   1.322
H26   -3.438  -0.048  0.530
H27   -0.814  2.547   1.344
H28   0.596   3.568   -0.423
H29   -1.359  1.509   -3.385
H30   -2.835  0.377   -1.750
H31   0.540   0.211   -0.974
H32   2.201   -0.230  -2.771

CC(=O)Oc1cccc(C(C)C)c1:

Bonds of each atom but hydrogen, with their lengths:
C1: C2 1.498, H14 1.087, H15 1.088, H16 1.084
C2: C1 1.498, O3 1.197, O4 1.364
O3: C2 1.197
O4: C2 1.364, C5 1.393
C5: O4 1.393, C6 1.386, C13 1.385
C6: C5 1.386, C7 1.389, H17 1.080
C7: C6 1.389, C8 1.391, H18 1.081
C8: C7 1.391, C9 1.395, H19 1.082
C9: C8 1.395, C10 1.511, C13 1.394
C10: C9 1.511, C11 1.527, C12 1.528, H20 1.093
C11: C10 1.527, H21 1.090, H22 1.090, H23 1.090
C12: C10 1.528, H24 1.090, H25 1.091, H26 1.091
C13: C5 1.385, C9 1.394, H27 1.081

Angles: C1–C2–O3 126°, C1–C2–O4 110°, O3–C2–O4 124°, C2–O4–C5 117°, O4–C5–C6 118°, O4–C5–C13 121°, C6–C5–C13 122°, C5–C6–C7 118°, C6–C7–C8 120°, C7–C8–C9 121°, C8–C9–C10 121°, C8–C9–C13 119°, C10–C9–C13 121°, C9–C10–C11 111°, C9–C10–C12 111°, C11–C10–C12 111°, C5–C13–C9 120°

atom  x (Å)   y (Å)   z (Å)
C1    -0.827  -2.216  3.774
C2    -0.583  -1.113  2.790
O3    -1.242  -0.122  2.660
O4    0.524   -1.394  2.044
C5    0.899   -0.464  1.077
C6    2.133   0.150   1.222
C7    2.555   1.030   0.234
C8    1.748   1.285   -0.870
C9    0.506   0.666   -1.009
C10   -0.372  0.949   -2.206
C11   -0.603  -0.311  -3.038
C12   -1.702  1.570   -1.783
C13   0.088   -0.222  -0.019
H14   0.037   -2.322  4.425
H15   -0.957  -3.157  3.243
H16   -1.712  -1.988  4.357
H17   2.738   -0.065  2.090
H18   3.515   1.518   0.325
H19   2.083   1.976   -1.632
H20   0.160   1.673   -2.828
H21   0.342   -0.749  -3.360
H22   -1.141  -1.062  -2.459
H23   -1.198  -0.081  -3.922
H24   -1.545  2.481   -1.206
H25   -2.273  0.878   -1.163
H26   -2.305  1.813   -2.659
H27   -0.869  -0.721  -0.086

C=CCC[C@@H](N=O)C(C)=O:

Bonds of each atom but hydrogen, with their lengths:
C1: C2 1.333, H11 1.085, H12 1.079
C2: C1 1.333, C3 1.497, H13 1.084
C3: C2 1.497, C4 1.531, H14 1.093, H15 1.092
C4: C3 1.531, C5 1.509, H16 1.089, H17 1.090
C5: C4 1.509, N6 1.512, C8 1.540, H18 1.095
N6: C5 1.512, O7 1.202
O7: N6 1.202
C8: C5 1.540, C9 1.498, O10 1.206
C9: C8 1.498, H19 1.091, H20 1.085, H21 1.090
O10: C8 1.206

Angles: C1–C2–C3 124°, C2–C3–C4 113°, C3–C4–C5 111°, C4–C5–N6 115°, C4–C5–C8 114°, N6–C5–C8 103°, C5–N6–O7 114°, C5–C8–C9 116°, C5–C8–O10 120°, C9–C8–O10 124°

C5 [C@@H]: H18, N6, C8 clockwise seen from C4

atom  x (Å)   y (Å)   z (Å)
C1    -1.918  1.490   -0.708
C2    -0.833  1.059   -1.351
C3    -0.607  -0.363  -1.761
C4    0.631   -0.989  -1.113
C5    0.533   -0.974  0.393
N6    1.394   -1.990  1.108
O7    2.175   -2.559  0.393
C8    0.962   0.354   1.043
C9    0.340   0.668   2.369
O10   1.782   1.057   0.506
H11   -2.727  0.812   -0.458
H12   -2.034  2.526   -0.428
H13   -0.039  1.761   -1.581
H14   -0.487  -0.413  -2.846
H15   -1.491  -0.953  -1.510
H16   1.533   -0.458  -1.415
H17   0.738   -2.020  -1.449
H18   -0.475  -1.209  0.749
H19   -0.727  0.841   2.224
H20   0.802   1.549   2.802
H21   0.450   -0.188  3.034